Acidities (calculated, isolated molecules, 298.15 K, machine-learned potential, ±0.03 eV):

**COC(=O)c1cccc2ccc(NC(C)=O)cc12**

| ion formed | atom | deprotonation enthalpy (eV) |
| --- | --- | --- |
| COC(=O)c1cccc2ccc([N-]C(C)=O)cc12 | N | 14.908 |
| [CH2-]C(=O)Nc1ccc2cccc(C(=O)OC)c2c1 | C | 15.729 |

**COC(=O)c1cccc2ccc(O)cc12**

| ion formed | atom | deprotonation enthalpy (eV) |
| --- | --- | --- |
| COC(=O)c1cccc2ccc([O-])cc12 | O | 14.790 |

**COC(=O)c1cccc2ccc(OC(C)=O)cc12**

| ion formed | atom | deprotonation enthalpy (eV) |
| --- | --- | --- |
| [CH2-]C(=O)Oc1ccc2cccc(C(=O)OC)c2c1 | C | 15.555 |